Conformers (computed, gas phase, atoms numbered as in the SMILES, hydrogens last, ±0.4 kJ/mol)

CC#C[C@H](O)C(=O)CC1CC1:

conformer	shape	relative energy (kJ/mol)
1	C3-C4-O5-H16 -121°; C3-C4-C6-O7 126°; C4-C6-C8-C9 -43°; C6-C8-C9-C10 -77°; hydrogen bond O5-H···O7 1.97 Å	0.00
2	C3-C4-O5-H16 -111°; C3-C4-C6-O7 117°; C4-C6-C8-C9 164°; C6-C8-C9-C10 -154°; hydrogen bond O5-H···O7 1.99 Å	0.16
3	C3-C4-O5-H16 -110°; C3-C4-C6-O7 116°; C4-C6-C8-C9 166°; C6-C8-C9-C10 -85°; hydrogen bond O5-H···O7 1.99 Å	0.21
4	C3-C4-O5-H16 -113°; C3-C4-C6-O7 119°; C4-C6-C8-C9 -85°; C6-C8-C9-C10 157°; hydrogen bond O5-H···O7 1.99 Å	0.33
5	C3-C4-O5-H16 -124°; C3-C4-C6-O7 127°; C4-C6-C8-C9 -163°; C6-C8-C9-C10 157°; hydrogen bond O5-H···O7 1.97 Å	0.87

CC#C[C@H](O)C(=O)CS:

conformer	shape	relative energy (kJ/mol)
1	C3-C4-O5-H14 -109°; C3-C4-C6-O7 116°; C4-C6-C8-S9 -84°; C6-C8-S9-H17 -62°; hydrogen bond O5-H···O7 2.02 Å	0.00
2	C3-C4-O5-H14 -124°; C3-C4-C6-O7 127°; C4-C6-C8-S9 -149°; C6-C8-S9-H17 -42°; hydrogen bond O5-H···O7 2.00 Å	3.65
3	C3-C4-O5-H14 -104°; C3-C4-C6-O7 113°; C4-C6-C8-S9 156°; C6-C8-S9-H17 34°; hydrogen bond O5-H···O7 2.04 Å	3.88
4	C3-C4-O5-H14 -125°; C3-C4-C6-O7 129°; C4-C6-C8-S9 104°; C6-C8-S9-H17 -66°; hydrogen bond O5-H···O7 1.99 Å	5.03
5	C3-C4-O5-H14 -45°; C3-C4-C6-O7 -69°; C4-C6-C8-S9 -63°; C6-C8-S9-H17 -54°	9.05

CC#C[C@H](O)C(=O)C[S@](C)=O:

conformer	shape	relative energy (kJ/mol)
1	C3-C4-O5-H16 -169°; C3-C4-C6-O7 -90°; C4-C6-C8-S9 93°; C6-C8-S9-C10 69°; hydrogen bond O5-H···O11 1.84 Å	0.00
2	C3-C4-O5-H16 -55°; C3-C4-C6-O7 -135°; C4-C6-C8-S9 73°; C6-C8-S9-C10 45°; hydrogen bond O5-H···O11 1.78 Å	0.76
3	C3-C4-O5-H16 -45°; C3-C4-C6-O7 -85°; C4-C6-C8-S9 -59°; C6-C8-S9-C10 -174°; hydrogen bond O5-H···O11 1.87 Å	7.51
4	C3-C4-O5-H16 -114°; C3-C4-C6-O7 120°; C4-C6-C8-S9 -90°; C6-C8-S9-C10 174°; hydrogen bond O5-H···O7 2.02 Å	11.73

CC#C[C@H](O)C(=O)C[S@@](C)=O:

conformer	shape	relative energy (kJ/mol)
1	C3-C4-O5-H16 -53°; C3-C4-C6-O7 -63°; C4-C6-C8-S9 -72°; C6-C8-S9-C10 -47°; hydrogen bond O5-H···O11 1.84 Å	0.00
2	C3-C4-O5-H16 -116°; C3-C4-C6-O7 122°; C4-C6-C8-S9 -84°; C6-C8-S9-C10 -61°; hydrogen bond O5-H···O7 2.02 Å	6.14
3	C3-C4-O5-H16 -168°; C3-C4-C6-O7 -89°; C4-C6-C8-S9 97°; C6-C8-S9-C10 -160°; hydrogen bond O5-H···O11 1.83 Å	7.69
4	C3-C4-O5-H16 -169°; C3-C4-C6-O7 -89°; C4-C6-C8-S9 97°; C6-C8-S9-C10 -160°; hydrogen bond O5-H···O11 1.83 Å	7.72

CC#C[C@H](O)C(=O)Cc1ccc(N)cc1:

conformer	shape	relative energy (kJ/mol)
1	C3-C4-O5-H20 -117°; C3-C4-C6-O7 122°; C4-C6-C8-C9 -56°; C6-C8-C9-C10 -76°; C11-C12-N13-H25 27°; hydrogen bond O5-H···O7 1.98 Å	0.00
2	C3-C4-O5-H20 -119°; C3-C4-C6-O7 124°; C4-C6-C8-C9 -58°; C6-C8-C9-C10 105°; C11-C12-N13-H25 26°; hydrogen bond O5-H···O7 1.97 Å	0.26
3	C3-C4-O5-H20 -118°; C3-C4-C6-O7 123°; C4-C6-C8-C9 -59°; C6-C8-C9-C10 104°; C11-C12-N13-H25 27°; hydrogen bond O5-H···O7 1.97 Å	0.28
4	C3-C4-O5-H20 -117°; C3-C4-C6-O7 123°; C4-C6-C8-C9 100°; C6-C8-C9-C10 -123°; C11-C12-N13-H25 -157°; hydrogen bond O5-H···O7 1.99 Å	2.11
5	C3-C4-O5-H20 -119°; C3-C4-C6-O7 124°; C4-C6-C8-C9 -162°; C6-C8-C9-C10 -75°; C11-C12-N13-H25 156°; hydrogen bond O5-H···O7 1.97 Å	6.28

CC#C[C@H](O)C(=O)Cc1ccco1:

conformer	shape	relative energy (kJ/mol)
1	C3-C4-O5-H18 -116°; C3-C4-C6-O7 121°; C4-C6-C8-C9 -45°; C6-C8-C9-C10 112°; hydrogen bond O5-H···O7 1.99 Å	0.00
2	C3-C4-O5-H18 -116°; C3-C4-C6-O7 121°; C4-C6-C8-C9 -45°; C6-C8-C9-C10 112°; hydrogen bond O5-H···O7 1.99 Å	0.03
3	C3-C4-O5-H18 -110°; C3-C4-C6-O7 117°; C4-C6-C8-C9 -68°; C6-C8-C9-C10 -91°; hydrogen bond O5-H···O7 2.01 Å	2.84
4	C3-C4-O5-H18 -110°; C3-C4-C6-O7 116°; C4-C6-C8-C9 -76°; C6-C8-C9-C10 -97°; hydrogen bond O5-H···O7 2.01 Å	2.93